**Bond dissociation enthalpy by substituent, computed (isolated molecules, 298.15 K, from a machine-learned potential, ±0.5 kcal/mol)**

substituent: molecule | product | bond dissociation enthalpy (kcal/mol)
methylsulfonyl: COP(=O)(CCCS(C)(=O)=O)OC | COP(=O)(C[CH]CS(C)(=O)=O)OC + [H] | 96.3
methylthio: COP(=O)(CCCSC)OC | COP(=O)(C[CH]CSC)OC + [H] | 96.5
cyclopropyl: COP(=O)(CCCC1CC1)OC | COP(=O)(C[CH]CC1CC1)OC + [H] | 97.3
isopropyl: COP(=O)(CCCC(C)C)OC | COP(=O)(C[CH]CC(C)C)OC + [H] | 97.5
H: CCCP(=O)(OC)OC | C[CH]CP(=O)(OC)OC + [H] | 97.5
vinyl: C=CCCCP(=O)(OC)OC | C=CC[CH]CP(=O)(OC)OC + [H] | 98.4
methoxy: COCCCP(=O)(OC)OC | COC[CH]CP(=O)(OC)OC + [H] | 98.7
formyl: COP(=O)(CCCC=O)OC | COP(=O)(C[CH]CC=O)OC + [H] | 98.7

acetamido: CC(=O)NCOc1cccc(CO)c1 | CC(=O)NCOc1[c]c(CO)ccc1 + [H] | 111.0
benzyl: OCc1cccc(OCCc2ccccc2)c1 | OCc1[c]c(OCCc2ccccc2)ccc1 + [H] | 111.4
phenyl: OCc1cccc(OCc2ccccc2)c1 | OCc1[c]c(OCc2ccccc2)ccc1 + [H] | 112.1
amino: NCOc1cccc(CO)c1 | NCOc1[c]c(CO)ccc1 + [H] | 112.1
methylsulfonyl: CS(=O)(=O)COc1cccc(CO)c1 | CS(=O)(=O)COc1[c]c(CO)ccc1 + [H] | 112.1
methylthio: CSCOc1cccc(CO)c1 | CSCOc1[c]c(CO)ccc1 + [H] | 112.2
mercapto: OCc1cccc(OCS)c1 | OCc1[c]c(OCS)ccc1 + [H] | 112.5
hydroxy: OCOc1cccc(CO)c1 | OCOc1[c]c(CO)ccc1 + [H] | 112.7
acetyl: CC(=O)COc1cccc(CO)c1 | CC(=O)COc1[c]c(CO)ccc1 + [H] | 112.7
methoxycarbonyl: COC(=O)COc1cccc(CO)c1 | COC(=O)COc1[c]c(CO)ccc1 + [H] | 112.9
dimethylamino: CN(C)COc1cccc(CO)c1 | CN(C)COc1[c]c(CO)ccc1 + [H] | 113.0
carboxy: O=C(O)COc1cccc(CO)c1 | O=C(O)COc1[c]c(CO)ccc1 + [H] | 113.0
tert-butyl: CC(C)(C)COc1cccc(CO)c1 | CC(C)(C)COc1[c]c(CO)ccc1 + [H] | 113.1
ethynyl: C#CCOc1cccc(CO)c1 | C#CCOc1[c]c(CO)ccc1 + [H] | 113.1
cyano: N#CCOc1cccc(CO)c1 | N#CCOc1[c]c(CO)ccc1 + [H] | 113.2
cyclopropyl: OCc1cccc(OCC2CC2)c1 | OCc1[c]c(OCC2CC2)ccc1 + [H] | 113.2
nitro: O=[N+]([O-])COc1cccc(CO)c1 | O=[N+]([O-])COc1[c]c(CO)ccc1 + [H] | 113.3
H: COc1cccc(CO)c1 | COc1[c]c(CO)ccc1 + [H] | 113.3
methoxy: COCOc1cccc(CO)c1 | COCOc1[c]c(CO)ccc1 + [H] | 113.3
aminomethyl: NCCOc1cccc(CO)c1 | NCCOc1[c]c(CO)ccc1 + [H] | 113.3
methyl: CCOc1cccc(CO)c1 | CCOc1[c]c(CO)ccc1 + [H] | 113.3
ethyl: CCCOc1cccc(CO)c1 | CCCOc1[c]c(CO)ccc1 + [H] | 113.4
vinyl: C=CCOc1cccc(CO)c1 | C=CCOc1[c]c(CO)ccc1 + [H] | 113.4
isopropyl: CC(C)COc1cccc(CO)c1 | CC(C)COc1[c]c(CO)ccc1 + [H] | 113.4
fluoro: OCc1cccc(OCF)c1 | OCc1[c]c(OCF)ccc1 + [H] | 113.4
bromo: OCc1cccc(OCBr)c1 | OCc1[c]c(OCBr)ccc1 + [H] | 113.4
carbamoyl: NC(=O)COc1cccc(CO)c1 | NC(=O)COc1[c]c(CO)ccc1 + [H] | 113.5
trifluoromethyl: OCc1cccc(OCC(F)(F)F)c1 | OCc1[c]c(OCC(F)(F)F)ccc1 + [H] | 113.5
chloro: OCc1cccc(OCCl)c1 | OCc1[c]c(OCCl)ccc1 + [H] | 113.5
hydroxymethyl: OCCOc1cccc(CO)c1 | OCCOc1[c]c(CO)ccc1 + [H] | 113.6
formyl: O=CCOc1cccc(CO)c1 | O=CCOc1[c]c(CO)ccc1 + [H] | 113.6
acetoxy: CC(=O)OCOc1cccc(CO)c1 | CC(=O)OCOc1[c]c(CO)ccc1 + [H] | 113.8

formyl: O=CC1CCN(c2ccccc2)CC1 | O=C[C]1CCN(c2ccccc2)CC1 + [H] | 83.3
vinyl: C=CC1CCN(c2ccccc2)CC1 | C=C[C]1CCN(c2ccccc2)CC1 + [H] | 84.1
ethynyl: C#CC1CCN(c2ccccc2)CC1 | C#C[C]1CCN(c2ccccc2)CC1 + [H] | 87.6
phenyl: c1ccc(C2CCN(c3ccccc3)CC2)cc1 | c1ccc([C]2CCN(c3ccccc3)CC2)cc1 + [H] | 88.7
acetyl: CC(=O)C1CCN(c2ccccc2)CC1 | CC(=O)[C]1CCN(c2ccccc2)CC1 + [H] | 89.0
dimethylamino: CN(C)C1CCN(c2ccccc2)CC1 | CN(C)[C]1CCN(c2ccccc2)CC1 + [H] | 90.3
cyano: N#CC1CCN(c2ccccc2)CC1 | N#C[C]1CCN(c2ccccc2)CC1 + [H] | 90.8
carboxy: O=C(O)C1CCN(c2ccccc2)CC1 | O=C(O)[C]1CCN(c2ccccc2)CC1 + [H] | 91.0
methoxycarbonyl: COC(=O)C1CCN(c2ccccc2)CC1 | COC(=O)[C]1CCN(c2ccccc2)CC1 + [H] | 91.2
amino: NC1CCN(c2ccccc2)CC1 | N[C]1CCN(c2ccccc2)CC1 + [H] | 91.3
carbamoyl: NC(=O)C1CCN(c2ccccc2)CC1 | NC(=O)[C]1CCN(c2ccccc2)CC1 + [H] | 91.4
methylthio: CSC1CCN(c2ccccc2)CC1 | CS[C]1CCN(c2ccccc2)CC1 + [H] | 92.7
ethyl: CCC1CCN(c2ccccc2)CC1 | CC[C]1CCN(c2ccccc2)CC1 + [H] | 92.9
aminomethyl: NCC1CCN(c2ccccc2)CC1 | NC[C]1CCN(c2ccccc2)CC1 + [H] | 93.1
mercapto: SC1CCN(c2ccccc2)CC1 | S[C]1CCN(c2ccccc2)CC1 + [H] | 93.6
hydroxymethyl: OCC1CCN(c2ccccc2)CC1 | OC[C]1CCN(c2ccccc2)CC1 + [H] | 93.7
nitro: O=[N+]([O-])C1CCN(c2ccccc2)CC1 | O=[N+]([O-])[C]1CCN(c2ccccc2)CC1 + [H] | 94.2
hydroxy: OC1CCN(c2ccccc2)CC1 | O[C]1CCN(c2ccccc2)CC1 + [H] | 94.4
methoxy: COC1CCN(c2ccccc2)CC1 | CO[C]1CCN(c2ccccc2)CC1 + [H] | 95.2
acetamido: CC(=O)NC1CCN(c2ccccc2)CC1 | CC(=O)N[C]1CCN(c2ccccc2)CC1 + [H] | 95.3
cyclopropyl: c1ccc(N2CCC(C3CC3)CC2)cc1 | c1ccc(N2CC[C](C3CC3)CC2)cc1 + [H] | 96.5
chloro: ClC1CCN(c2ccccc2)CC1 | Cl[C]1CCN(c2ccccc2)CC1 + [H] | 96.8
methylsulfonyl: CS(=O)(=O)C1CCN(c2ccccc2)CC1 | CS(=O)(=O)[C]1CCN(c2ccccc2)CC1 + [H] | 97.1
isopropyl: CC(C)C1CCN(c2ccccc2)CC1 | CC(C)[C]1CCN(c2ccccc2)CC1 + [H] | 97.5
methyl: CC1CCN(c2ccccc2)CC1 | C[C]1CCN(c2ccccc2)CC1 + [H] | 97.5
tert-butyl: CC(C)(C)C1CCN(c2ccccc2)CC1 | CC(C)(C)[C]1CCN(c2ccccc2)CC1 + [H] | 97.6
bromo: BrC1CCN(c2ccccc2)CC1 | Br[C]1CCN(c2ccccc2)CC1 + [H] | 97.7
fluoro: FC1CCN(c2ccccc2)CC1 | F[C]1CCN(c2ccccc2)CC1 + [H] | 98.7
H: c1ccc(N2CCCCC2)cc1 | [CH]1CCN(c2ccccc2)CC1 + [H] | 99.3
acetoxy: CC(=O)OC1CCN(c2ccccc2)CC1 | CC(=O)O[C]1CCN(c2ccccc2)CC1 + [H] | 99.7
trifluoromethyl: FC(F)(F)C1CCN(c2ccccc2)CC1 | FC(F)(F)[C]1CCN(c2ccccc2)CC1 + [H] | 99.9